Relaxed molecules, computed positions (Å). Atoms in the order of the SMILES, hydrogens last

FC=C=CCCl:

F1: at (-2.461, -1.450, 1.084)
C2: at (-1.897, -0.909, -0.012)
C3: at (-0.903, -0.069, 0.066)
C4: at (0.111, 0.758, 0.083)
C5: at (1.529, 0.290, 0.057)
Cl6: at (2.358, 0.916, -1.401)
H7: at (-2.351, -1.241, -0.932)
H8: at (-0.056, 1.829, 0.122)
H9: at (1.587, -0.792, 0.025)
H10: at (2.086, 0.669, 0.909)

Bonds of each atom but hydrogen, with their lengths:
F1: C2 1.346
C2: F1 1.346, C3 1.304, H7 1.078
C3: C2 1.304, C4 1.309
C4: C3 1.309, C5 1.493, H8 1.085
C5: C4 1.493, Cl6 1.790, H9 1.084, H10 1.086
Cl6: C5 1.790

Double bonds: C2=C3, C3=C4

C=C/C=C\C=C\CC#N:

C1: at (-3.204, -0.977, 1.561)
C2: at (-2.044, -0.618, 0.996)
C3: at (-1.600, 0.762, 0.935)
C4: at (-0.450, 1.207, 0.387)
C5: at (0.559, 0.382, -0.245)
C6: at (1.679, 0.891, -0.773)
C7: at (2.763, 0.092, -1.441)
C8: at (2.485, -1.343, -1.469)
N9: at (2.243, -2.472, -1.481)
H10: at (-3.863, -0.239, 1.998)
H11: at (-3.517, -2.010, 1.597)
H12: at (-1.409, -1.384, 0.569)
H13: at (-2.268, 1.492, 1.377)
H14: at (-0.250, 2.272, 0.415)
H15: at (0.400, -0.688, -0.294)
H16: at (1.855, 1.960, -0.735)
H17: at (3.716, 0.245, -0.930)
H18: at (2.907, 0.430, -2.469)

Bonds of each atom but hydrogen, with their lengths:
C1: C2 1.339, H10 1.082, H11 1.080
C2: C1 1.339, C3 1.451, H12 1.083
C3: C2 1.451, C4 1.349, H13 1.084
C4: C3 1.349, C5 1.448, H14 1.084
C5: C4 1.448, C6 1.339, H15 1.083
C6: C5 1.339, C7 1.503, H16 1.084
C7: C6 1.503, C8 1.462, H17 1.092, H18 1.092
C8: C7 1.462, N9 1.155
N9: C8 1.155

Double bonds: C1=C2, C3=C4, C5=C6
Triple bond: C8#N9

C3=C4 Z: C2 and C5 on the same side
C5=C6 E: C4 and C7 on opposite sides